# Conformers, computed (gas phase, atoms numbered as in the SMILES, hydrogens last, machine-learned potential, ±0.4 kJ/mol)

## O[C@H](COc1ncon1)[C@H]1C[C@H]2NCO[C@@H]2CCO1

conformer: shape | relative energy (kJ/mol)
1: H20-O1-C2-C3 78°; O1-C2-C3-O4 177°; C2-C3-O4-C5 177°; C3-O4-C5-N6 5°; O1-C2-C10-C11 -68°; hydrogen bond O1-H···O19 2.19 Å | 0.0
2: H20-O1-C2-C3 168°; O1-C2-C3-O4 -69°; C2-C3-O4-C5 -99°; C3-O4-C5-N6 -27°; O1-C2-C10-C11 -169°; hydrogen bond O1-H···O19 2.12 Å | 3.4
3: H20-O1-C2-C3 167°; O1-C2-C3-O4 170°; C2-C3-O4-C5 -74°; C3-O4-C5-N6 -14°; O1-C2-C10-C11 -177°; hydrogen bond O1-H···O19 2.11 Å | 3.9
4: H20-O1-C2-C3 167°; O1-C2-C3-O4 158°; C2-C3-O4-C5 176°; C3-O4-C5-N6 0°; O1-C2-C10-C11 -180°; hydrogen bond O1-H···O19 2.14 Å | 4.3
5: H20-O1-C2-C3 -36°; O1-C2-C3-O4 90°; C2-C3-O4-C5 -85°; C3-O4-C5-N6 21°; O1-C2-C10-C11 64°; hydrogen bond O1-H···N6 1.94 Å | 5.8

## O[C@H](COc1ncon1)[C@H]1C[C@@H]2NCO[C@H]2CCO1

1: H20-O1-C2-C3 171°; O1-C2-C3-O4 -74°; C2-C3-O4-C5 177°; C3-O4-C5-N6 180°; O1-C2-C10-C11 180°; hydrogen bond O1-H···O19 2.22 Å | 0.0
2: H20-O1-C2-C3 -54°; O1-C2-C3-O4 103°; C2-C3-O4-C5 -70°; C3-O4-C5-N6 -175°; O1-C2-C10-C11 58°; hydrogen bond O1-H···N9 1.99 Å | 5.2
3: H20-O1-C2-C3 41°; O1-C2-C3-O4 -46°; C2-C3-O4-C5 -151°; C3-O4-C5-N6 -175°; O1-C2-C10-C11 69° | 10.4
4: H20-O1-C2-C3 -33°; O1-C2-C3-O4 88°; C2-C3-O4-C5 -86°; C3-O4-C5-N6 20°; O1-C2-C10-C11 61°; hydrogen bond O1-H···N6 1.93 Å | 16.2
5: H20-O1-C2-C3 78°; O1-C2-C3-O4 -178°; C2-C3-O4-C5 -78°; C3-O4-C5-N6 -6°; O1-C2-C10-C11 -70°; hydrogen bond O1-H···O19 2.17 Å | 18.9

## O/C=C\O

1: H5-O1-C2-C3 -155°; C2-C3-O4-H8 1° | 0.0
2: H5-O1-C2-C3 -179°; C2-C3-O4-H8 -180° | 17.6

## O=C[C@H]1COC[C@H]2CCC[C@]21/C=N\O

1: O1-C2-C3-C4 0°; C10-C11-C12-N13 -175°; C12-N13-O14-H29 -180°; C2 on C3 equatorial; C8 on C7 equatorial; C10 on C11 axial; C12 on C11 equatorial | 0.0
2: O1-C2-C3-C4 -133°; C10-C11-C12-N13 -173°; C12-N13-O14-H29 -179°; C2 on C3 equatorial; C8 on C7 equatorial; C10 on C11 axial; C12 on C11 equatorial | 0.8
3: O1-C2-C3-C4 -7°; C10-C11-C12-N13 41°; C12-N13-O14-H29 -180°; C2 on C3 equatorial; C8 on C7 equatorial; C10 on C11 axial; C12 on C11 equatorial | 5.1
4: O1-C2-C3-C4 -1°; C10-C11-C12-N13 34°; C12-N13-O14-H29 -180°; C2 on C3 equatorial; C8 on C7 equatorial; C10 on C11 axial; C12 on C11 equatorial | 5.2
5: O1-C2-C3-C4 93°; C10-C11-C12-N13 62°; C12-N13-O14-H29 173°; C2 on C3 equatorial; C8 on C7 equatorial; C10 on C11 axial; C12 on C11 equatorial | 5.5

## O=C[C@H]1COC[C@H]2CCC[C@@]21/C=N\O

1: O1-C2-C3-C4 -2°; C10-C11-C12-N13 -60°; C12-N13-O14-H29 -174°; C2 on C3 equatorial; C8 on C7 equatorial; C10 on C11 equatorial; C12 on C11 axial | 0.0
2: O1-C2-C3-C4 129°; C10-C11-C12-N13 -57°; C12-N13-O14-H29 -178°; C2 on C3 equatorial; C8 on C7 equatorial; C10 on C11 equatorial; C12 on C11 axial | 5.1
3: O1-C2-C3-C4 -128°; C10-C11-C12-N13 25°; C12-N13-O14-H29 -177°; C2 on C3 equatorial; C8 on C7 equatorial; C10 on C11 equatorial; C12 on C11 axial | 17.4
4: O1-C2-C3-C4 -7°; C10-C11-C12-N13 -57°; C12-N13-O14-H29 -173° | 19.6

## Nc1ccc(NC(=S)Nc2ccco2)cc1

1: H17-N1-C2-C3 -26°; C4-C5-N6-C7 109°; C5-N6-C7-S8 179°; N6-C7-N9-C10 178°; C7-N9-C10-C11 -1° | 0.0
2: H17-N1-C2-C3 27°; C4-C5-N6-C7 -56°; C5-N6-C7-S8 2°; N6-C7-N9-C10 3°; C7-N9-C10-C11 -49° | 4.3
3: H17-N1-C2-C3 28°; C4-C5-N6-C7 -56°; C5-N6-C7-S8 0°; N6-C7-N9-C10 -17°; C7-N9-C10-C11 -123° | 4.3
4: H17-N1-C2-C3 -26°; C4-C5-N6-C7 -34°; C5-N6-C7-S8 156°; N6-C7-N9-C10 -28°; C7-N9-C10-C11 -40° | 6.1